## Enthalpies of homolysis, calculated (isolated molecules, 298.15 K, from a machine-learned potential, ±0.5 kcal/mol)

### C=CCNC(=O)C(N)CN

bond	radicals formed	enthalpy of homolysis (kcal/mol)
C-C	C=CCNC(=O)[CH]N + [CH2]N	73.8
C-H	C=C[CH]NC(=O)C(N)CN + [H] (hydrogen atom)	79.5
C-C	C=CCN[C]=O + N[CH]CN	83.7
C-H	C=CCNC(=O)[C](N)CN + [H] (hydrogen atom)	84.0
C-N	[CH2]C=C (allyl radical) + [NH]C(=O)C(N)CN	84.8
C-N	C=CCNC(=O)[CH]CN + [NH2] (amino radical)	85.7
C-N	[CH2]C(N)C(=O)NCC=C + [NH2] (amino radical)	89.1
C-C	[CH]=C (vinyl radical) + [CH2]NC(=O)C(N)CN	92.9
C-H	C=CCNC(=O)C(N)[CH]N + [H] (hydrogen atom)	94.2
C-N	C=CC[NH] + NCC(N)[C]=O	99.8
N-H	C=CCNC(=O)C(N)C[NH] + [H] (hydrogen atom)	101.0
N-H	C=CCNC(=O)C([NH])CN + [H] (hydrogen atom)	101.8
C-H	C=[C]CNC(=O)C(N)CN + [H] (hydrogen atom)	109.4
C-H	[CH]=CCNC(=O)C(N)CN + [H] (hydrogen atom)	111.2
N-H	C=CC[N]C(=O)C(N)CN + [H] (hydrogen atom)	111.6

### CC(C)C1C=CCCC1

bond	radicals formed	enthalpy of homolysis (kcal/mol)
C-C	C[CH]C (isopropyl radical) + [CH]1C=CCCC1	70.6
C-H	CC(C)[C]1C=CCCC1 + [H] (hydrogen atom)	81.8
C-H	CC(C)C1C=C[CH]CC1 + [H] (hydrogen atom)	83.9
C-C	[CH3] (methyl radical) + C[CH]C1C=CCCC1	87.7
C-H	C[C](C)C1C=CCCC1 + [H] (hydrogen atom)	96.4
C-H	CC(C)C1[CH]CCC=C1 + [H] (hydrogen atom)	98.5
C-H	CC(C)C1C=CC[CH]C1 + [H] (hydrogen atom)	98.8
C-H	[CH2]C(C)C1C=CCCC1 + [H] (hydrogen atom)	101.7
C-H	CC(C)C1[C]=CCCC1 + [H] (hydrogen atom)	108.4
C-H	CC(C)C1C=[C]CCC1 + [H] (hydrogen atom)	109.1